Calculated conformers (gas phase, atoms numbered as in the SMILES, hydrogens last, from a machine-learned potential, ±0.4 kJ/mol)

**CS[C@@H]1C(=O)N[C@@H]1c1ccc([N+](=O)[O-])cc1**

conformer: shape | energy above the lowest (kJ/mol)
1: C1-S2-C3-C4 35°; N6-C7-C8-C9 5°; C10-C11-N12-O13 178° | 0.00
2: C1-S2-C3-C4 -74°; N6-C7-C8-C9 -18°; C10-C11-N12-O13 -179° | 0.82
3: C1-S2-C3-C4 -74°; N6-C7-C8-C9 -25°; C10-C11-N12-O13 178° | 0.83
4: C1-S2-C3-C4 178°; N6-C7-C8-C9 -31°; C10-C11-N12-O13 -180° | 3.38

**CS[C@@H]1C(=O)N[C@@H]1c1ccccc1**

1: C1-S2-C3-C4 36°; N6-C7-C8-C9 -176° | 0.00
2: C1-S2-C3-C4 -74°; N6-C7-C8-C9 -27° | 1.02
3: C1-S2-C3-C4 -74°; N6-C7-C8-C9 -20° | 1.09
4: C1-S2-C3-C4 176°; N6-C7-C8-C9 150° | 3.17

**CS[C@@H]1C(=O)N[C@@H]1c1cccs1**

1: C1-S2-C3-C4 39°; N6-C7-C8-C9 -172° | 0.00
2: C1-S2-C3-C4 29°; N6-C7-C8-C9 -6° | 0.33
3: C1-S2-C3-C4 -74°; N6-C7-C8-C9 165° | 1.07
4: C1-S2-C3-C4 -76°; N6-C7-C8-C9 -26° | 1.20
5: C1-S2-C3-C4 173°; N6-C7-C8-C9 -38° | 3.37

**CS[C@@H]1NC(=O)[C@H]1B(O)O**

1: C1-S2-C3-N4 56°; C5-C7-B8-O9 147°; C7-B8-O9-H17 180°; C7-B8-O10-H18 5°; hydrogen bond O10-H···O6 2.20 Å | 0.00
2: C1-S2-C3-N4 180°; C5-C7-B8-O9 150°; C7-B8-O9-H17 179°; C7-B8-O10-H18 4°; hydrogen bond O10-H···O6 2.22 Å | 2.27
3: C1-S2-C3-N4 -76°; C5-C7-B8-O9 -103°; C7-B8-O9-H17 176°; C7-B8-O10-H18 -177° | 26.17
4: C1-S2-C3-N4 178°; C5-C7-B8-O9 73°; C7-B8-O9-H17 -177°; C7-B8-O10-H18 176° | 27.57

**CS[C@@H]1NC(=O)[C@H]1C=O**

1: C1-S2-C3-N4 54°; C5-C7-C8-O9 99° | 0.00
2: C1-S2-C3-N4 -79°; C5-C7-C8-O9 101° | 3.34
3: C1-S2-C3-N4 -174°; C5-C7-C8-O9 107° | 3.44

**CS[C@@H]1NC(=O)[C@@H]1N(C)C**

1: C1-S2-C3-N4 47°; C5-C7-N8-C9 -177° | 0.00
2: C1-S2-C3-N4 -82°; C5-C7-N8-C9 59° | 7.00
3: C1-S2-C3-N4 -179°; C5-C7-N8-C9 100° | 10.00